**Dissociation curves (calculated, gas phase, molecules kept rigid in the shapes that they have in contact, zero with the same shapes far apart, machine-learned potential, ±0.004 eV)**

**phenol (Oc1ccccc1) and dimethyl sulfone (CS(C)(=O)=O), H···O**

distance (Å)	energy (eV)
1.48	-0.189
1.68	-0.405
1.88	-0.453
2.08	-0.427
2.28	-0.374
2.58	-0.288
2.88	-0.215
3.38	-0.130
3.88	-0.080
4.88	-0.033
5.88	-0.015
7.88	-0.005

**ClC(Cl)C1CC1 and c1cnc[nH]1, Cl···C**

distance (Å)	energy (eV)
3.25	-0.162
3.45	-0.270
3.65	-0.295
3.85	-0.281
4.05	-0.251
4.35	-0.201
4.65	-0.156
5.15	-0.101
5.65	-0.067
6.65	-0.032
7.65	-0.018
9.65	-0.008

**methanol (CO) and hydrogen peroxide (OO), O···H**

distance (Å)	energy (eV)
1.48	-0.065
1.68	-0.280
1.88	-0.326
2.08	-0.303
2.28	-0.257
2.58	-0.186
2.88	-0.130
3.38	-0.072
3.88	-0.041
4.88	-0.016
5.88	-0.007
7.88	-0.002